Computed isomers (gas phase, 298.15 K)

C7H13NOS (±0.8 kJ/mol):

isomer: relative enthalpy (kJ/mol)
NC[C@@H]1C[C@H](S)CCC1=O: 0
NC[C@@H]1C[C@@H](S)CCC1=O: 1

C13H22F2N2O2S (±1.3 kJ/mol):

FC(F)[C@@H]1CN[C@@H](CS[C@H]2C[C@H]3CCOC[C@H]3N2)OC1: 0
FC(F)[C@@H]1CN[C@@H](CS[C@H]2C[C@H]3CCOC[C@@H]3N2)OC1: 2
FC(F)[C@@H]1CN[C@@H](CS[C@@H]2C[C@@H]3CCOC[C@@H]3N2)OC1: 4
FC(F)[C@@H]1CN[C@@H](CS[C@@H]2C[C@H]3CCOC[C@@H]3N2)OC1: 12

C14H22N4O3 (±4 kJ/mol):

CC[C@@]1(N[C@H](C)c2cnnc(O)c2)C[C@H](C(=O)O)CCN1: 0
CN[C@@]12CC[C@@]3(C(=O)O)O[C@](C#N)(N(C)C)C[C@@]13CCN2: 24
C/C(=N/[C@@H]1OC[C@H](C(N)=O)C[C@@]1(C)CCO)c1cc[nH]n1: 34
O=C(Cc1[nH]cnc1CO)[C@@H]1CNCN[C@@H]2CCCO[C@H]21: 40

C10H12O2 (±0.9 kJ/mol):

C=C(C)[C@@H](O)/C=C/C(=O)C#CC: 0
C=C(C)[C@@H](O)/C=C\C(=O)C#CC: 8

C14H22N6O3S (±4 kJ/mol):

NNc1nc(NCC(=O)O[C@@]23CCCO[C@H]2CSCC3)ncc1N: 0
NS(=O)(=O)c1cnnc(NC(=O)[C@@H]2CCCC[C@@H]3CNCC[C@H]32)n1: 101
O=[N+]([O-])[C@@H]1Cc2sc(/C=N/[C@H]3CCCCN3)nc2NCN1CCO: 337

C15H26N3O2PS (±4 kJ/mol):

COCN(C[C@@H]1CCC[C@H]1P(C)C)c1nscc1NC(C)=O: 0
CC[P@@](C)[C@@H]1CNC[C@@H](S(N)(=O)=O)[C@@H]1CNc1ccccc1: 3
C=C[C@@H](OCC)[P@](C)N(O)[C@H]1c2scnc2N[C@@H]1C(C)(C)C: 231

C9H15NOSi (±0.9 kJ/mol):

C=C[C@@H](C#N)O/C=C/[Si](C)(C)C: 0
C=C[C@@H](C#N)O/C=C\[Si](C)(C)C: 7

C16H27NO3 (±1.3 kJ/mol):

COC(=O)CN[C@@H]1CCC[C@@]23CCCCC[C@@H]2CO[C@@H]13: 0
COC(=O)CN[C@@H]1CCC[C@@]23CCCCC[C@H]2CO[C@@H]13: 11
COC(=O)CN[C@@H]1CCC[C@@]23CCCCC[C@@H]2CO[C@H]13: 29
COC(=O)CN[C@@H]1CCC[C@]23CCCCC[C@@H]2CO[C@@H]13: 54